Enthalpies of homolysis of O=C(O)CC=CS, computed (gas phase, 298.15 K, machine-learned potential, ±0.019 eV)

| bond | radicals formed | enthalpy of homolysis (eV) |
| --- | --- | --- |
| O-H | [O]C(=O)CC=CS + [H] | 4.767 |
| C-O | O=[C]CC=CS + [OH] | 4.745 |
| C-H | O=C(O)C[C]=CS + [H] | 4.733 |
| C-H | O=C(O)CC=[C]S + [H] | 4.559 |
| C-C | [CH2]C(=O)O + [CH]=CS | 4.209 |
| C-S | [CH]=CCC(=O)O + [SH] | 3.777 |
| S-H | O=C(O)CC=C[S] + [H] | 3.471 |
| C-H | O=C(O)[CH]C=CS + [H] | 3.416 |
| C-C | O=[C]O + [CH2]C=CS | 3.264 |